# Electron affinities of radicals (computed, isolated molecules, 298.15 K, ±2 kJ/mol)

radical: anion; electron affinity (kJ/mol)
- O=C[CH]C(=S)CF: O=C[CH-]C(=S)CF; 308.8
- CC#CC(C[S])CC=O: CC#CC(C[S-])CC=O; 237.9
- CC#CC([CH]C=O)CS: CC#CC([CH-]C=O)CS; 203.8
- CO[N]C(=O)O: CO[N-]C(=O)O; 222.1
- CONC([O])=O: CONC(=O)[O-]; 358.4
- [O]C(=O)CC(=O)NCO: O=C([O-])CC(=O)NCO; 410.6
- O=C(O)[CH]C(=O)NCO: O=C(O)[CH-]C(=O)NCO; 302.7
- O=C(O)CC(=O)[N]CO: O=C(O)CC(=O)[N-]CO; 386.4
- [O]CNC(=O)CC(=O)O: O=C(O)CC(=O)NC[O-]; 305.2